Conformers (computed, isolated molecules, atoms numbered as in the SMILES, hydrogens last, from a machine-learned potential, ±0.4 kJ/mol):

**N/C=C/C(=O)CC(=O)O**

conformer	shape	relative energy (kJ/mol)
1	H10-N1-C2-C3 1°; C2-C3-C4-O5 1°; C3-C4-C6-C7 -164°; C4-C6-C7-O8 165°; C6-C7-O9-H16 6°; hydrogen bond O9-H···O5 1.68 Å	0.00
2	H10-N1-C2-C3 170°; C2-C3-C4-O5 -179°; C3-C4-C6-C7 154°; C4-C6-C7-O8 -157°; C6-C7-O9-H16 -8°; hydrogen bond O9-H···O5 1.69 Å	4.64
3	H10-N1-C2-C3 -170°; C2-C3-C4-O5 -179°; C3-C4-C6-C7 -178°; C4-C6-C7-O8 179°; C6-C7-O9-H16 0°; hydrogen bond O9-H···O5 1.66 Å	4.80
4	H10-N1-C2-C3 14°; C2-C3-C4-O5 1°; C3-C4-C6-C7 -63°; C4-C6-C7-O8 13°; C6-C7-O9-H16 -180°	13.35

**N/C=C/C(=O)CCO**

conformer	shape	relative energy (kJ/mol)
1	H9-N1-C2-C3 -168°; C2-C3-C4-O5 -2°; C3-C4-C6-C7 172°; C4-C6-C7-O8 63°; C6-C7-O8-H17 -62°; hydrogen bond O8-H···O5 2.07 Å	0.00
2	H9-N1-C2-C3 -162°; C2-C3-C4-O5 180°; C3-C4-C6-C7 -174°; C4-C6-C7-O8 -64°; C6-C7-O8-H17 64°; hydrogen bond O8-H···O5 2.08 Å	3.47
3	H9-N1-C2-C3 -165°; C2-C3-C4-O5 -1°; C3-C4-C6-C7 179°; C4-C6-C7-O8 180°; C6-C7-O8-H17 -180°	13.49
4	H9-N1-C2-C3 15°; C2-C3-C4-O5 179°; C3-C4-C6-C7 180°; C4-C6-C7-O8 -180°; C6-C7-O8-H17 -179°	16.03
5	H9-N1-C2-C3 13°; C2-C3-C4-O5 0°; C3-C4-C6-C7 -179°; C4-C6-C7-O8 176°; C6-C7-O8-H17 69°	16.09

**N/C=C\C(=O)CCO**

conformer	shape	relative energy (kJ/mol)
1	H9-N1-C2-C3 -179°; C2-C3-C4-O5 0°; C3-C4-C6-C7 -170°; C4-C6-C7-O8 -64°; C6-C7-O8-H17 62°; hydrogen bond N1-H···O5 1.94 Å; hydrogen bond O8-H···O5 2.08 Å	0.00
2	H9-N1-C2-C3 0°; C2-C3-C4-O5 0°; C3-C4-C6-C7 179°; C4-C6-C7-O8 -180°; C6-C7-O8-H17 -180°; hydrogen bond N1-H···O5 1.93 Å	13.30
3	H9-N1-C2-C3 177°; C2-C3-C4-O5 0°; C3-C4-C6-C7 138°; C4-C6-C7-O8 -70°; C6-C7-O8-H17 165°; hydrogen bond N1-H···O5 1.91 Å	14.10
4	H9-N1-C2-C3 1°; C2-C3-C4-O5 0°; C3-C4-C6-C7 176°; C4-C6-C7-O8 177°; C6-C7-O8-H17 66°; hydrogen bond N1-H···O5 1.93 Å	15.66

**N/C=C\C(=O)CN**

conformer	shape	relative energy (kJ/mol)
1	H8-N1-C2-C3 -179°; C2-C3-C4-O5 -1°; C3-C4-C6-N7 -179°; C4-C6-N7-H14 58°; hydrogen bond N1-H···O5 1.94 Å	0.00
2	H8-N1-C2-C3 -1°; C2-C3-C4-O5 -1°; C3-C4-C6-N7 -165°; C4-C6-N7-H14 -143°; hydrogen bond N1-H···O5 1.94 Å; hydrogen bond N7-H···O5 2.16 Å	2.98
3	H8-N1-C2-C3 -180°; C2-C3-C4-O5 1°; C3-C4-C6-N7 20°; C4-C6-N7-H14 71°; hydrogen bond N1-H···O5 1.90 Å	7.35
4	H8-N1-C2-C3 -26°; C2-C3-C4-O5 171°; C3-C4-C6-N7 75°; C4-C6-N7-H14 172°; hydrogen bond N1-H···N7 1.95 Å	23.70